Calculated reaction energies (isolated molecules, 298.15 K, ±0.03 eV)

reaction,reaction enthalpy (eV)
CC#CC(F)Cc1ccc(N)cc1 + chlorine (ClCl) = CC#CC(F)(Cl)Cc1ccc(N)cc1 + hydrogen chloride (Cl),-1.282
CC#CC(F)Cc1ccc(N)cc1 + chlorine (ClCl) = CC#CC(F)Cc1ccc(N)c(Cl)c1 + hydrogen chloride (Cl),-1.339